Relaxed molecules, calculated positions (Å). Atoms in no particular order

atom x y z
H1 -3.40 0.95 0.21
C2 -2.46 0.42 0.11
C3 -0.07 0.36 -0.64
C4 0.81 -1.84 -0.69
H5 -1.47 2.01 -0.84
H6 -2.41 -0.60 0.48
H7 0.62 0.06 2.23
H8 2.17 -0.57 -1.72
H9 0.24 0.42 -1.69
H10 2.52 -2.39 -1.71
H11 -0.44 1.48 2.02
H12 0.57 -2.85 -0.38
S13 1.20 1.31 0.26
C14 1.89 -1.57 -1.42
H15 1.23 1.69 2.58
C16 -1.42 0.99 -0.47
C17 0.58 1.11 1.93
O18 -0.15 -0.99 -0.24

Bonds of each atom but hydrogen, with their lengths:
C2: H1 1.08, H6 1.09, C16 1.32
C3: H9 1.10, S13 1.82, C16 1.50, O18 1.41
C4: H12 1.08, C14 1.33, O18 1.36
S13: C3 1.82, C17 1.79
C14: C4 1.33, H8 1.08, H10 1.07
C16: C2 1.32, C3 1.50, H5 1.09
C17: H7 1.09, H11 1.09, S13 1.79, H15 1.09
O18: C3 1.41, C4 1.36

Double bonds: C2=C16, C4=C14

SMILES: C=CO[C@@H](C=C)SC

Atoms in the order of the SMILES: C14, C4, O18, C3, C16, C2, S13, C17

atom x y z
H1 0.65 2.03 2.39
N2 2.90 4.44 1.28
H3 -2.27 -0.95 0.65
C4 -0.04 0.63 0.92
F5 -0.75 -3.75 -0.05
C6 0.70 1.72 1.35
C7 0.02 0.21 -0.41
F8 -0.28 -2.43 1.58
C9 2.29 3.53 0.92
C10 1.60 1.99 -0.87
O11 -0.44 -1.77 -3.19
C12 0.85 0.91 -1.30
C13 -1.25 -2.80 0.75
H14 2.23 2.53 -1.56
H15 -2.60 -2.06 -0.67
C16 -0.59 -1.39 -2.12
F17 -2.22 -3.37 1.49
C18 -1.81 -1.65 -0.05
C19 1.52 2.41 0.47
H20 0.92 0.61 -2.33
H21 -0.65 0.09 1.64
C22 -0.77 -0.94 -0.88

Bonds of each atom but hydrogen, with their lengths:
N2: C9 1.15
C4: C6 1.39, C7 1.40, H21 1.09
F5: C13 1.34
C6: H1 1.09, C4 1.39, C19 1.39
C7: C4 1.40, C12 1.40, C22 1.47
F8: C13 1.33
C9: N2 1.15, C19 1.43
C10: C12 1.38, H14 1.08, C19 1.41
O11: C16 1.15
C12: C7 1.40, C10 1.38, H20 1.08
C13: F5 1.34, F8 1.33, F17 1.35, C18 1.51
C16: O11 1.15, C22 1.33
F17: C13 1.35
C18: H3 1.09, C13 1.51, H15 1.08, C22 1.51
C19: C6 1.39, C9 1.43, C10 1.41
C22: C7 1.47, C16 1.33, C18 1.51

Double bonds: O11=C16, C16=C22
Triple bond: N2#C9
Aromatic bonds: C4:C6, C4:C7, C6:C19, C7:C12, C10:C12, C10:C19

SMILES: N#Cc1ccc(C(=C=O)CC(F)(F)F)cc1

Atoms in the order of the SMILES: N2, C9, C19, C6, C4, C7, C22, C16, O11, C18, C13, F17, F5, F8, C12, C10

atom x y z
O1 1.69 -0.32 -1.11
H2 -1.50 1.09 0.06
H3 -0.19 -1.68 0.12
C4 0.62 0.96 0.33
H5 2.61 -0.44 -1.34
H6 -0.61 0.36 -1.29
N7 1.78 0.63 -0.07
C8 -0.68 0.43 -0.21
C9 -0.98 -0.95 0.33
F10 -2.13 -1.40 -0.22
F11 -1.16 -0.90 1.67
Br12 0.56 2.21 1.73

Bonds of each atom but hydrogen, with their lengths:
O1: H5 0.96, N7 1.41
C4: N7 1.27, C8 1.50, Br12 1.88
N7: O1 1.41, C4 1.27
C8: H2 1.09, C4 1.50, H6 1.08, C9 1.51
C9: H3 1.10, C8 1.51, F10 1.35, F11 1.35
F10: C9 1.35
F11: C9 1.35
Br12: C4 1.88

Double bond: C4=N7

SMILES: O/N=C(/Br)CC(F)F

Atoms in the order of the SMILES: O1, N7, C4, Br12, C8, C9, F10, F11

atom x y z
H1 -1.96 -1.21 0.13
S2 1.22 -1.39 0.90
H3 -1.49 0.10 -0.95
H4 -0.34 -2.75 -1.06
F5 -1.01 2.60 2.92
O6 0.65 -0.15 -2.51
H7 -1.61 -2.14 -2.11
C8 0.66 1.30 1.90
H9 0.00 3.31 1.37
H10 1.41 -1.81 -3.86
C11 -0.74 -1.84 -1.51
H12 0.69 0.68 2.80
F13 1.07 3.27 3.06
C14 0.16 2.68 2.24
H15 1.66 1.36 1.47
O16 0.77 -2.25 -3.28
O17 -0.26 0.78 0.95
C18 0.29 -1.30 -2.46
C19 -1.14 -0.82 -0.48
C20 -0.03 -0.44 0.47

Bonds of each atom but hydrogen, with their lengths:
S2: C20 1.63
F5: C14 1.36
O6: C18 1.21
C8: H12 1.09, C14 1.51, H15 1.09, O17 1.42
C11: H4 1.09, H7 1.10, C18 1.50, C19 1.50
F13: C14 1.36
C14: F5 1.36, C8 1.51, H9 1.09, F13 1.36
O16: H10 0.97, C18 1.34
O17: C8 1.42, C20 1.33
C18: O6 1.21, C11 1.50, O16 1.34
C19: H1 1.09, H3 1.09, C11 1.50, C20 1.51
C20: S2 1.63, O17 1.33, C19 1.51

Double bonds: S2=C20, O6=C18

SMILES: O=C(O)CCC(=S)OCC(F)F

Atoms in the order of the SMILES: O6, C18, O16, C11, C19, C20, S2, O17, C8, C14, F5, F13

atom x y z
C1 0.55 -1.75 0.76
C2 0.37 -0.27 1.01
H3 -2.48 1.39 0.20
H4 -0.36 -4.16 0.28
O5 -0.38 -2.15 -0.23
H6 0.38 -2.32 1.68
H7 0.99 3.62 -1.93
C8 0.70 0.49 -0.28
C9 -0.21 -3.50 -0.59
H10 -1.66 -0.70 1.72
C11 1.26 3.52 -0.88
H12 -0.95 -3.73 -1.35
H13 -2.01 -0.12 -0.58
C14 -1.07 0.14 1.35
H15 1.55 4.49 -0.49
S16 -0.17 2.98 0.08
H17 0.79 -3.67 -0.99
O18 1.75 0.39 -0.88
H19 -0.57 1.46 -1.75
C20 -1.66 0.70 0.04
H21 -1.07 0.92 2.11
H22 1.57 -1.94 0.41
H23 2.08 2.82 -0.78
H24 1.08 0.03 1.78
C25 -0.47 1.36 -0.67

Bonds of each atom but hydrogen, with their lengths:
C1: C2 1.51, O5 1.42, H6 1.10, H22 1.09
C2: C1 1.51, C8 1.53, C14 1.54, H24 1.09
O5: C1 1.42, C9 1.41
C8: C2 1.53, O18 1.21, C25 1.51
C9: H4 1.10, O5 1.41, H12 1.09, H17 1.09
C11: H7 1.09, H15 1.08, S16 1.81, H23 1.08
C14: C2 1.54, H10 1.09, C20 1.54, H21 1.09
S16: C11 1.81, C25 1.81
O18: C8 1.21
C20: H3 1.08, H13 1.09, C14 1.54, C25 1.53
C25: C8 1.51, S16 1.81, H19 1.09, C20 1.53

Double bond: C8=O18

SMILES: COC[C@@H]1CC[C@@H](SC)C1=O

Atoms in the order of the SMILES: C9, O5, C1, C2, C14, C20, C25, S16, C11, C8, O18

atom x y z
H1 2.09 0.29 -0.90
H2 -1.54 2.26 1.04
H3 2.00 -1.32 -0.18
H4 1.31 -1.03 -1.77
H5 -0.65 -2.03 -0.60
N6 -0.72 -1.29 0.09
C7 -0.14 1.01 0.26
C8 1.46 -0.59 -0.78
H9 -1.47 0.81 1.79
H10 -1.68 -0.97 0.17
N11 -1.39 1.27 0.89
H12 0.56 1.82 0.12
C13 0.16 -0.23 -0.15

Bonds of each atom but hydrogen, with their lengths:
N6: H5 1.01, H10 1.02, C13 1.40
C7: N11 1.42, H12 1.08, C13 1.34
C8: H1 1.09, H3 1.09, H4 1.09, C13 1.49
N11: H2 1.01, C7 1.42, H9 1.01
C13: N6 1.40, C7 1.34, C8 1.49

Double bond: C7=C13

SMILES: C/C(N)=C/N

Atoms in the order of the SMILES: C8, C13, N6, C7, N11